Computed reaction enthalpies from bond strengths (gas phase, 298.15 K, bond dissociation enthalpies in kJ/mol, ±2 kJ/mol):

O=C(CC1CC1)OP(=O)(O)O + O → O=C(CO)OP(=O)(O)O + C1CC1: ΔH 65.0 kJ/mol
  broken: C-C in O=C(CC1CC1)OP(=O)(O)O 397.3, O-H in O 496.4
  formed: C-O in O=C(CO)OP(=O)(O)O 374.0, C-H in C1CC1 454.7